**Geometry (calculated, gas phase, Å, at the energy minimum)**

37
C10H14ClN9O3
C -0.8441 -3.3343 0.7942
C 2.6052 -2.1870 -0.0278
H -2.7724 2.5241 -4.7292
N -0.9020 0.9385 -3.9931
C 0.4340 -2.7420 0.9386
N -2.2013 4.1753 -3.5813
H 1.5513 0.0238 3.2249
H 1.7332 1.0054 0.9862
C -1.4442 1.8488 -3.2335
H -1.3981 4.3893 -4.1579
H -0.0910 1.0397 1.9553
N 0.6907 -1.9850 1.9881
C -0.1285 -0.8511 3.9621
C 0.8946 0.6026 -0.9183
C 0.9141 1.3713 0.3807
H -1.9368 4.3844 -2.6268
H -3.4223 2.5680 -3.0959
H 0.3868 -1.3947 4.7599
N -1.5659 -2.3070 2.7050
H 0.7377 0.9771 4.2659
N -1.7990 -3.1350 1.6677
O 2.3718 -0.7863 -0.0336
C -0.0011 1.0057 -2.0051
N 1.5623 -0.4751 -1.1203
N 0.6237 0.3233 3.5021
C -2.5335 2.7622 -3.6953
C -0.3566 -1.7870 2.8101
N -0.9045 1.9314 -1.9695
Cl 1.3653 3.0928 0.0338
O 0.0748 0.3574 -3.1729
O -0.2915 1.2533 1.0150
N 1.4020 -2.9643 0.0017
H 3.1868 -2.3432 0.8756
H 3.1671 -2.4811 -0.9118
H -1.0745 -3.9855 -0.0392
H 1.0645 -3.2779 -0.8920
H -1.0988 -0.5379 4.3366
SMILES: NCc1nncc(NCO/N=C(/c2nc(CN)no2)[C@H](O)Cl)n1